Computed geometry and vibrations (gas phase, Å, at the energy minimum):

**CCCOC(C)=S, C5H10OS**

17
CCCOC(C)=S
H 1.620 2.195 0.278
H 0.414 0.764 -1.495
H 0.710 2.815 1.655
C -0.432 0.661 -0.814
H 0.882 -2.626 0.913
C 0.036 -2.824 0.255
O -0.267 -0.552 -0.060
H -0.744 2.703 -0.381
C -0.111 -1.696 -0.719
H 1.037 1.088 1.520
C -0.504 1.797 0.178
H -1.335 1.616 0.862
H 0.183 -3.761 -0.268
S -0.083 -1.857 -2.342
C 0.791 1.985 0.955
H -1.338 0.573 -1.413
H -0.858 -2.881 0.876

Frequencies (harmonic, cm-1): 51, 83, 96, 166, 196, 231, 297, 369, 456, 533, 551, 728, 792, 901, 922, 948, 1039, 1048, 1102, 1133, 1177, 1263, 1275, 1306, 1321, 1385, 1403, 1416, 1424, 1486, 1487, 1488, 1503, 1514, 1517, 3043, 3046, 3050, 3053, 3087, 3107, 3119, 3119, 3130, 3182
Zero-point energy: 380.1 kJ/mol
Entropy at 298.15 K (vibrations below 60 cm^-1 counted as 60): 389.6 J/(mol K)
Rotational constants (GHz): 3.987, 1.154, 0.968

**CC(=O)N[C@H]1O[C@H]2[C@@](Cl)(C(N)=O)S[C@]2(Cl)[C@@]1(F)NO, C8H10Cl2FN3O4S**

29
CC(=O)N[C@H]1O[C@H]2[C@@](Cl)(C(N)=O)S[C@]2(Cl)[C@@]1(F)NO
H 2.449 -3.527 -0.868
N 0.101 0.427 1.744
H -2.171 1.924 0.526
C 1.632 -2.342 -2.283
N -2.034 1.063 0.003
H 1.306 1.114 -1.890
C 1.111 0.129 -1.462
O -3.007 1.066 -1.040
C -0.600 1.181 2.641
C 1.443 -0.850 -2.589
H -2.087 0.150 3.738
Cl -0.897 -1.572 -0.646
O 1.276 -3.197 -3.058
H 0.036 -0.576 1.786
Cl 2.806 -0.360 -3.601
C -1.053 0.461 3.881
O 1.464 0.144 -0.095
H 2.387 -1.854 -0.431
H -1.019 1.153 4.717
C 0.435 0.984 0.477
O -0.848 2.355 2.425
H -3.484 0.247 -0.883
C -0.382 -0.077 -1.499
N 2.316 -2.568 -1.136
F -0.538 2.266 -1.298
H 0.802 2.000 0.616
S -0.238 -0.415 -3.277
C -0.758 1.091 -0.594
H -0.447 -0.416 4.097

Frequencies (harmonic, cm-1): 43, 51, 67, 70, 80, 89, 114, 115, 133, 155, 180, 196, 212, 225, 248, 253, 286, 302, 315, 337, 353, 365, 375, 386, 427, 460, 503, 510, 545, 558, 582, 599, 613, 648, 664, 718, 736, 749, 823, 845, 872, 914, 954, 981, 997, 1029, 1040, 1053, 1057, 1063, 1122, 1126, 1153, 1205, 1222, 1275, 1295, 1315, 1360, 1362, 1379, 1397, 1411, 1455, 1478, 1490, 1494, 1538, 1644, 1746, 1792, 3058, 3073, 3105, 3136, 3167, 3494, 3574, 3626, 3711, 3812
Zero-point energy: 525.8 kJ/mol
Entropy at 298.15 K (vibrations below 60 cm^-1 counted as 60): 604.4 J/(mol K)
Rotational constants (GHz): 0.529, 0.213, 0.200